## Acidities, calculated (isolated molecules, 298.15 K, ±0.5 kcal/mol)

### COc1coc(CO)n1

| ion formed | atom | deprotonation enthalpy (kcal/mol) |
| --- | --- | --- |
| COc1coc(C[O-])n1 | O | 368.6 |

### C=Cc1cc(B(O)O)no1

| ion formed | atom | deprotonation enthalpy (kcal/mol) |
| --- | --- | --- |
| C=Cc1cc(B([O-])O)no1 | O | 350.9 |

### CP(C)C(O)C(O)CO

| ion formed | atom | deprotonation enthalpy (kcal/mol) |
| --- | --- | --- |
| CP(C)C([O-])C(O)CO | O | 345.5 |
| CP(C)C(O)C([O-])CO | O | 346.5 |